## Calculated isomers (isolated molecules, 298.15 K)

### C20H29N3O (±0.3 kcal/mol)

isomer: ΔH relative to the lowest isomer listed (kcal/mol)
C=Cc1ccccc1[C@@H](CNC(C)=O)N[C@H]1CC[C@@H]2CNC[C@@H]2C1: 0.0
C=Cc1ccccc1[C@@H](CNC(C)=O)N[C@@H]1CC[C@H]2CNC[C@H]2C1: 2.4
C=Cc1ccccc1[C@@H](CNC(C)=O)N[C@@H]1CC[C@@H]2CNC[C@@H]2C1: 2.9
C=Cc1ccccc1[C@@H](CNC(C)=O)N[C@@H]1CC[C@@H]2CNC[C@H]2C1: 1.2

### C13H13NO2S (±0.3 kcal/mol)

C=CC(C=C)S/C=C/c1ccc([N+](=O)[O-])cc1: 0.0
C=CC(C=C)S/C=C\c1ccc([N+](=O)[O-])cc1: 0.5

### C12H15NO2 (±0.7 kcal/mol)

O=[N+]([O-])[C@@H]1CC[C@H](Cc2ccccc2)C1: 72.7
Nc1ccc([C@@H]2CC[C@H]2CC(=O)O)cc1: 16.0
CC(=O)N[C@@H]1CC[C@@H]1Oc1ccccc1: 29.5
NC(=O)[C@@H]1CC[C@H](Oc2ccccc2)C1: 9.2
O=[N+]([O-])c1ccc(C2CCCCC2)cc1: 70.2
O=C(O)C[C@@H]1CC[C@@H](c2ccncc2)C1: 5.1
Cc1ccc([C@@H]2CC[C@H]([N+](=O)[O-])C2)cc1: 70.8
O=C(O)[C@H]1CC[C@H](c2ccncc2)CC1: 0.0